# Calculated geometry (gas phase, Å, at the energy minimum)

32
C13H17NS
H -4.9658 -2.4434 1.1558
C 2.4839 0.1004 -0.2914
H 3.7397 0.0053 -2.0945
H 3.3794 1.3727 1.1920
H 1.6419 0.1034 -3.2506
C -2.3755 0.1342 -0.1115
C -2.8924 -1.9330 1.0243
C 0.5185 0.2395 1.0659
H 0.2121 -0.3016 -1.6072
S -0.2516 -1.3950 0.8632
C 3.0336 0.3410 1.1013
N 0.5401 0.6572 -1.5304
H -5.7282 -0.4021 -0.0268
C -3.7364 0.3493 -0.3101
C 3.0185 0.6525 -1.5999
C -4.6742 -0.5734 0.1376
H 1.6742 1.8208 -2.8836
H 2.2776 -0.9706 -0.4108
C -1.9500 -1.0085 0.5670
H -1.6554 0.8358 -0.5092
C -4.2459 -1.7201 0.7992
H 1.7197 0.8163 2.8096
H 1.3239 1.8600 -0.0368
C 1.7084 0.8269 -2.4401
H -2.5588 -2.8090 1.5641
H -0.2399 0.8880 1.4997
H 3.8557 -0.3131 1.3841
H 3.4917 1.6221 -1.4363
H 1.8008 -0.8897 2.4327
H -4.0585 1.2389 -0.8331
C 1.7765 0.1044 1.9881
C 1.1364 0.7911 -0.2124
SMILES: c1ccc(S[C@H]2CC[C@@H]3CCN[C@H]32)cc1

43
C17H20N2OS3
H 2.5252 3.1328 0.7472
S 1.0684 -1.8637 5.4507
H 2.0996 -1.8971 4.5929
C -1.2340 0.3597 -1.9645
N -0.1690 -0.8600 -0.1334
C 2.1707 2.6836 -0.1676
C -1.0762 -1.6721 0.4434
N 2.0462 1.3984 -0.3423
C 0.0186 -1.6984 2.8444
H 2.7083 0.8155 2.5853
H 0.9663 1.0375 2.3495
H -2.1856 -0.0627 -1.6449
H -3.4998 -2.6707 4.1793
C 1.2511 -0.2666 -2.0102
C -2.5199 -2.4043 3.8098
H -3.1220 -2.3271 1.7446
H 1.0464 3.1977 -4.2627
H 1.5893 0.4976 3.9392
S 1.7337 3.6468 -1.5177
H -0.4183 -1.6196 -2.0353
C -1.0658 -1.8469 1.9528
C -2.3182 -2.2049 2.4540
C 0.7771 2.2550 -3.7851
H 1.3199 -0.3616 -3.0933
C 1.5833 1.1319 -1.6122
H 1.9692 -0.9594 -1.5713
C 1.7225 0.4480 2.8611
H 1.2497 1.4658 -4.3752
C -0.7459 2.0851 -3.8477
C -0.1639 -0.6627 -1.5749
H -2.3321 0.6753 -3.7839
H -1.5961 -2.4750 5.7451
H -1.0529 2.2992 -4.8737
H -1.2147 2.8443 -3.2163
O -1.9526 -2.2221 -0.2129
H 0.6149 -0.5271 0.4079
H -0.7805 -0.0627 -4.0485
C -0.1889 -1.9504 4.2178
C 1.3484 2.2240 -2.4007
C -1.2911 0.7073 -3.4615
C -1.4582 -2.2868 4.6891
S 1.6539 -1.2699 2.2966
H -1.0770 1.2661 -1.3750
SMILES: CSc1c(S)cccc1C(=O)N[C@H]1CCCCc2scnc2C1